Computed enthalpies of isomers (isolated molecules, 298.15 K):

C9H7N5O2 (±0.3 kcal/mol)

isomer,ΔH relative to the lowest isomer listed (kcal/mol)
NC(=O)O/N=C/c1cccc2ncnnc12,0.0
NC(=O)O/N=C\c1cccc2ncnnc12,0.4

C6H7BO3 (±0.2 kcal/mol)

isomer,ΔH relative to the lowest isomer listed (kcal/mol)
C#C/C=C\[C@@H](C=O)B(O)O,0.0
C#C/C=C/[C@@H](C=O)B(O)O,1.7

C14H21N3O2Si (±0.9 kcal/mol)

isomer,ΔH relative to the lowest isomer listed (kcal/mol)
C[Si](C)(C)c1cn(Cc2ccc(O)cc2)c(N)c1NO,0.0
CC(=O)c1ccncc1/N=N/[C@@]1([Si](C)(C)C)CCOC1,5.4

C8H11NO2 (±0.5 kcal/mol)

isomer,ΔH relative to the lowest isomer listed (kcal/mol)
C=C[C@@H](N/C=C\C=O)C(C)=O,0.0
C#CCC(=O)CCC(=O)CN,15.2
C#CCC[C@@H](O)[C@H](O)CC#N,16.9
C#CC/C=N/C(=O)CCCO,24.4
C=CCC(=O)O/N=C/C(=C)C,27.8

C12H20N4 (±0.3 kcal/mol)

isomer,ΔH relative to the lowest isomer listed (kcal/mol)
CN(c1cn[nH]c1)[C@@H]1CC[C@@H]2CNCC[C@H]21,0.0
CN(c1cn[nH]c1)[C@@H]1CC[C@H]2CNCC[C@H]21,0.4
CN(c1cn[nH]c1)[C@@H]1CC[C@@H]2CNCC[C@@H]21,0.8
CN(c1cn[nH]c1)[C@@H]1CC[C@H]2CNCC[C@@H]21,1.4

C8H11F3O2 (±0.2 kcal/mol)

isomer,ΔH relative to the lowest isomer listed (kcal/mol)
C=C[C@@H](OC)OC/C=C/C(F)(F)F,0.0
C=C[C@@H](OC)OC/C=C\C(F)(F)F,3.3